# Bond dissociation enthalpy by substituent (calculated, isolated molecules, 298.15 K, from a machine-learned potential, ±0.02 eV)

substituent: molecule | product | bond dissociation enthalpy (eV)
fluoro: Fc1ccc2cccc(S)c2c1 | Fc1[c]cc2cccc(S)c2c1 + [H] | 5.002
acetamido: CC(=O)Nc1ccc2cccc(S)c2c1 | CC(=O)Nc1[c]cc2cccc(S)c2c1 + [H] | 4.900
hydroxy: Oc1ccc2cccc(S)c2c1 | Oc1[c]cc2cccc(S)c2c1 + [H] | 4.948
methyl: Cc1ccc2cccc(S)c2c1 | Cc1[c]cc2cccc(S)c2c1 + [H] | 4.887
methoxy: COc1ccc2cccc(S)c2c1 | COc1[c]cc2cccc(S)c2c1 + [H] | 4.963
benzyl: Sc1cccc2ccc(Cc3ccccc3)cc12 | Sc1cccc2c[c]c(Cc3ccccc3)cc12 + [H] | 4.891
cyclopropyl: Sc1cccc2ccc(C3CC3)cc12 | Sc1cccc2c[c]c(C3CC3)cc12 + [H] | 4.865
formyl: O=Cc1ccc2cccc(S)c2c1 | O=Cc1[c]cc2cccc(S)c2c1 + [H] | 4.983
nitro: O=[N+]([O-])c1ccc2cccc(S)c2c1 | O=[N+]([O-])c1[c]cc2cccc(S)c2c1 + [H] | 5.020
amino: Nc1ccc2cccc(S)c2c1 | Nc1[c]cc2cccc(S)c2c1 + [H] | 4.911
phenyl: Sc1cccc2ccc(-c3ccccc3)cc12 | Sc1cccc2c[c]c(-c3ccccc3)cc12 + [H] | 4.885
bromo: Sc1cccc2ccc(Br)cc12 | Sc1cccc2c[c]c(Br)cc12 + [H] | 4.958